## Calculated heats of reaction (gas phase, 298.15 K, from a machine-learned potential, ±0.04 eV)

| reaction | type | heat of reaction (eV) | ΔG (eV) |
| --- | --- | --- | --- |
| COC(C[Si](C)(C)C)=NCc1cc([N+](=O)[O-])cs1 + O = COC(C[Si](C)(C)C)=NCc1cccs1 + O[N+](=O)[O-] | reverse of the nitration of the aromatic ring with nitric acid | 1.279 | 1.215 |
| CN=C(C[Si](C)(C)C)OC + Cc1cccs1 = COC(C[Si](C)(C)C)=NCc1cccs1 + C | reverse of the exchange of groups with methane | -0.242 | -0.067 |
| COC(C[Si](C)(C)C)=NCc1sccc1Cl + Cl = COC(C[Si](C)(C)C)=NCc1cccs1 + ClCl | reverse of the chlorination of the aromatic ring | 1.229 | 1.205 |
| C[Si](C)(C)CC(=NCc1cccs1)OCCl + Cl = COC(C[Si](C)(C)C)=NCc1cccs1 + ClCl | reverse of the chlorination of a saturated carbon | 1.239 | 1.210 |
| CC[Si](C)(C)C + COC=NCc1cccs1 = COC(C[Si](C)(C)C)=NCc1cccs1 + C | reverse of the exchange of groups with methane | -0.548 | -0.367 |
| COC(C[Si](C)(C)CCl)=NCc1cccs1 + Cl = COC(C[Si](C)(C)C)=NCc1cccs1 + ClCl | reverse of the chlorination of a saturated carbon | 1.091 | 1.052 |
| COC(C[Si](C)(C)C)=NCc1cc(Cl)cs1 + Cl = COC(C[Si](C)(C)C)=NCc1cccs1 + ClCl | reverse of the chlorination of the aromatic ring | 1.221 | 1.186 |
| COC(C[Si](C)(C)C)=NCc1ccc([N+](=O)[O-])s1 + O = COC(C[Si](C)(C)C)=NCc1cccs1 + O[N+](=O)[O-] | reverse of the nitration of the aromatic ring with nitric acid | 1.177 | 1.103 |
| COC(Cc1ccc(C)c(Cl)c1)=NCC1CCC1 + Cl = COC(Cc1ccc(C)cc1)=NCC1CCC1 + ClCl | reverse of the chlorination of the aromatic ring | 1.307 | 1.248 |
| COC(Cc1ccc(C)cc1)NCC1CCC1 = COC(Cc1ccc(C)cc1)=NCC1CCC1 + [H][H] | reverse of the hydrogenation of the C=N bond | 0.514 | 0.143 |
| COC(Cc1ccc(C)cc1[N+](=O)[O-])=NCC1CCC1 + O = COC(Cc1ccc(C)cc1)=NCC1CCC1 + O[N+](=O)[O-] | reverse of the nitration of the aromatic ring with nitric acid | 1.175 | 1.100 |
| CCc1ccc(C)cc1 + COC=NCC1CCC1 = COC(Cc1ccc(C)cc1)=NCC1CCC1 + C | reverse of the exchange of groups with methane | -0.360 | -0.197 |
| CCCCCN=C(Cc1ccc(C)cc1)OC = COC(Cc1ccc(C)cc1)=NCC1CCC1 + [H][H] | reverse of the opening of the four-membered ring with hydrogen | 1.256 | 0.968 |
| COC(Cc1ccc(C)cc1)=NC(Cl)C1CCC1 + Cl = COC(Cc1ccc(C)cc1)=NCC1CCC1 + ClCl | reverse of the chlorination of a saturated carbon | 1.449 | 1.421 |
| COC(Cc1ccc(C)c([N+](=O)[O-])c1)=NCC1CCC1 + O = COC(Cc1ccc(C)cc1)=NCC1CCC1 + O[N+](=O)[O-] | reverse of the nitration of the aromatic ring with nitric acid | 1.251 | 1.137 |
| COC(=NCC1CCC1)C(Cl)c1ccc(C)cc1 + Cl = COC(Cc1ccc(C)cc1)=NCC1CCC1 + ClCl | reverse of the chlorination of a saturated carbon | 1.048 | 1.029 |
| COC(Cc1ccc(C)c(Cl)c1)=NCCF + Cl = COC(Cc1ccc(C)cc1)=NCCF + ClCl | reverse of the chlorination of the aromatic ring | 1.289 | 1.248 |
| COC(Cc1ccc(CCl)cc1)=NCCF + Cl = COC(Cc1ccc(C)cc1)=NCCF + ClCl | reverse of the chlorination of a saturated carbon | 1.188 | 1.135 |
| COC(Cc1ccc(C)c([N+](=O)[O-])c1)=NCCF + O = COC(Cc1ccc(C)cc1)=NCCF + O[N+](=O)[O-] | reverse of the nitration of the aromatic ring with nitric acid | 1.231 | 1.117 |
| COC(Cc1ccc(C)cc1)=NCC(F)Cl + Cl = COC(Cc1ccc(C)cc1)=NCCF + ClCl | reverse of the chlorination of a saturated carbon | 1.365 | 1.333 |
| COC(Cc1ccc(C)cc1Cl)=NCCF + Cl = COC(Cc1ccc(C)cc1)=NCCF + ClCl | reverse of the chlorination of the aromatic ring | 1.292 | 1.254 |
| COC(C)=NCCF + Cc1ccc(C)cc1 = COC(Cc1ccc(C)cc1)=NCCF + C | reverse of the exchange of groups with methane | -0.097 | 0.050 |
| CCN=C(Cc1ccc(C)cc1)OC + CF = COC(Cc1ccc(C)cc1)=NCCF + C | reverse of the exchange of groups with methane | -0.261 | -0.202 |
| COC(Cc1ccc(C)cc1[N+](=O)[O-])=NCCF + O = COC(Cc1ccc(C)cc1)=NCCF + O[N+](=O)[O-] | reverse of the nitration of the aromatic ring with nitric acid | 1.242 | 1.154 |